# Isomers (computed, isolated molecules, 298.15 K)

## C14H19F2N5O (±0.9 kcal/mol)

isomer	ΔH relative to the lowest isomer listed (kcal/mol)
O=C(N[C@@]1(C(F)F)CCNC1)[C@H]1CCc2nnccc2NC1	0.0
C=C[C@@]1(C(F)F)CCO[C@@H](C[C@H](N)[C@@H](C#N)n2nccn2)C1	32.4

## C4H9ClO3 (±0.4 kcal/mol)

isomer	ΔH relative to the lowest isomer listed (kcal/mol)
OCCCC(O)(O)Cl	0.0
OCC(O)(O)CCCl	2.5
OCCC(O)(O)CCl	3.9
COC(O)(O)CCCl	5.3
CO[C@@](O)(Cl)CCO	11.6
OC[C@@H](O)[C@H](O)CCl	12.4
COCOCOCCl	34.3

## C7H13NO2 (±0.2 kcal/mol)

isomer	ΔH relative to the lowest isomer listed (kcal/mol)
CC(C)/C=N/C(=O)CCO	0.0
CC(C)/C=N\C(=O)CCO	1.0